# Calculated tautomeric equilibria (gas phase, 298.15 K, machine-learned potential, ±2 kJ/mol)

tautomer A              tautomer B              ΔH (A to B) (kJ/mol)  ΔG (A to B) (kJ/mol)
C=C(O)OCCCN=C(C)O       CC(=O)NCCCOC(C)=O       -162.3                -168.7
C=C(O)NCCCOC(=C)O       CC(=O)NCCCOC(C)=O       -219.6                -224.6
C=C(O)NCCCOC(C)=O       CC(=O)NCCCOC(C)=O       -105.8                -110.6
C=C(O)OCCCNC(C)=O       CC(=O)NCCCOC(C)=O       -110.5                -109.4
C=C(O)NCCCOS(C)(=O)=O   CC(=O)NCCCOS(C)(=O)=O   -110.4                -112.8
CC(O)=NCCCOS(C)(=O)=O   CC(=O)NCCCOS(C)(=O)=O   -70.1                 -66.9
CC(O)=NCCCP(=O)(O)O     CC(=O)NCCCP(=O)(O)O     -60.5                 -59.2
C=C(O)NCCCP(=O)(O)O     CC(=O)NCCCP(=O)(O)O     -121.2                -121.6
C=C(O)NCCCS(C)(=O)=O    CC(=O)NCCCS(C)(=O)=O    -107.3                -110.7
CC(O)=NCCCS(C)(=O)=O    CC(=O)NCCCS(C)(=O)=O    -62.9                 -67.6
CC(=O)NCCC=[N+]([O-])O  CC(=O)NCCC[N+](=O)[O-]  -47.7                 -48.2
C=C(O)NCCC=[N+]([O-])O  CC(=O)NCCC[N+](=O)[O-]  -160.2                -164.1
CC(O)=NCCC=[N+]([O-])O  CC(=O)NCCC[N+](=O)[O-]  -104.8                -106.0
CC(O)=NCCC[N+](=O)[O-]  CC(=O)NCCC[N+](=O)[O-]  -52.6                 -55.1
C=C(O)OCCCC(C)(C)C      CC(=O)OCCCC(C)(C)C      -106.6                -109.3